Deprotonation enthalpies of CC(=O)Oc1cc(S)ccn1, computed (isolated molecules, 298.15 K, ±2 kJ/mol)

| ion formed | atom | deprotonation enthalpy (kJ/mol) |
| --- | --- | --- |
| CC(=O)Oc1cc([S-])ccn1 | S | 1363.2 |
| [CH2-]C(=O)Oc1cc(S)ccn1 | C | 1491.2 |